**Conformers (calculated, gas phase, atoms numbered as in the SMILES, hydrogens last, machine-learned potential, ±0.4 kJ/mol)**

C=Cc1cccc(NCC(=O)OC)c1:

conformer	shape	relative energy (kJ/mol)
1	C1-C2-C3-C4 -177°; C6-C7-N8-C9 163°; C7-N8-C9-C10 -162°; N8-C9-C10-O11 14°; C9-C10-O12-C13 -177°	0.00
2	C1-C2-C3-C4 -8°; C6-C7-N8-C9 20°; C7-N8-C9-C10 159°; N8-C9-C10-O11 -12°; C9-C10-O12-C13 177°	0.65
3	C1-C2-C3-C4 -173°; C6-C7-N8-C9 20°; C7-N8-C9-C10 162°; N8-C9-C10-O11 -13°; C9-C10-O12-C13 178°	1.08
4	C1-C2-C3-C4 177°; C6-C7-N8-C9 165°; C7-N8-C9-C10 -63°; N8-C9-C10-O11 -30°; C9-C10-O12-C13 178°	3.46
5	C1-C2-C3-C4 -4°; C6-C7-N8-C9 -162°; C7-N8-C9-C10 63°; N8-C9-C10-O11 27°; C9-C10-O12-C13 -178°	4.85

C=Cc1cccc(NCC(C)C)c1:

conformer	shape	relative energy (kJ/mol)
1	C1-C2-C3-C4 173°; C6-C7-N8-C9 -161°; C7-N8-C9-C10 64°; N8-C9-C10-C11 -176°	0.00
2	C1-C2-C3-C4 2°; C6-C7-N8-C9 23°; C7-N8-C9-C10 64°; N8-C9-C10-C11 -177°	0.74
3	C1-C2-C3-C4 -179°; C6-C7-N8-C9 -165°; C7-N8-C9-C10 175°; N8-C9-C10-C11 -175°	1.20
4	C1-C2-C3-C4 5°; C6-C7-N8-C9 165°; C7-N8-C9-C10 -176°; N8-C9-C10-C11 174°	2.17
5	C1-C2-C3-C4 11°; C6-C7-N8-C9 -163°; C7-N8-C9-C10 -92°; N8-C9-C10-C11 -64°	2.46

C=Cc1cccc(NCC(N)=O)c1:

conformer	shape	relative energy (kJ/mol)
1	C1-C2-C3-C4 177°; C6-C7-N8-C9 162°; C7-N8-C9-C10 82°; N8-C9-C10-N11 25°; C9-C10-N11-H23 -174°	0.00
2	C1-C2-C3-C4 -11°; C6-C7-N8-C9 -161°; C7-N8-C9-C10 -83°; N8-C9-C10-N11 -23°; C9-C10-N11-H23 175°	1.80
3	C1-C2-C3-C4 6°; C6-C7-N8-C9 -21°; C7-N8-C9-C10 84°; N8-C9-C10-N11 21°; C9-C10-N11-H23 -10°	1.91
4	C1-C2-C3-C4 -5°; C6-C7-N8-C9 -21°; C7-N8-C9-C10 84°; N8-C9-C10-N11 22°; C9-C10-N11-H23 -175°	1.92
5	C1-C2-C3-C4 166°; C6-C7-N8-C9 -22°; C7-N8-C9-C10 84°; N8-C9-C10-N11 21°; C9-C10-N11-H23 -176°	2.31

C=Cc1cccc(NCCN)c1:

conformer	shape	relative energy (kJ/mol)
1	C1-C2-C3-C4 -180°; C6-C7-N8-C9 -163°; C7-N8-C9-C10 172°; N8-C9-C10-N11 -57°; C9-C10-N11-H24 -72°	0.00
2	C1-C2-C3-C4 5°; C6-C7-N8-C9 -18°; C7-N8-C9-C10 -173°; N8-C9-C10-N11 58°; C9-C10-N11-H24 -170°	0.56
3	C1-C2-C3-C4 10°; C6-C7-N8-C9 -164°; C7-N8-C9-C10 172°; N8-C9-C10-N11 -58°; C9-C10-N11-H24 -72°	0.98
4	C1-C2-C3-C4 12°; C6-C7-N8-C9 164°; C7-N8-C9-C10 -174°; N8-C9-C10-N11 58°; C9-C10-N11-H24 -169°	1.02
5	C1-C2-C3-C4 168°; C6-C7-N8-C9 19°; C7-N8-C9-C10 172°; N8-C9-C10-N11 -58°; C9-C10-N11-H24 -72°	1.15

C=Cc1cccc(NCCc2ccccc2)c1:

conformer	shape	relative energy (kJ/mol)
1	C1-C2-C3-C4 -174°; C6-C7-N8-C9 30°; C7-N8-C9-C10 62°; N8-C9-C10-C11 58°; C9-C10-C11-C12 84°	0.00
2	C1-C2-C3-C4 172°; C6-C7-N8-C9 28°; C7-N8-C9-C10 63°; N8-C9-C10-C11 59°; C9-C10-C11-C12 87°	0.05
3	C1-C2-C3-C4 5°; C6-C7-N8-C9 -154°; C7-N8-C9-C10 62°; N8-C9-C10-C11 57°; C9-C10-C11-C12 82°	0.43
4	C1-C2-C3-C4 -1°; C6-C7-N8-C9 -21°; C7-N8-C9-C10 -174°; N8-C9-C10-C11 60°; C9-C10-C11-C12 -104°	2.56

C=Cc1cccc(NCF)c1:

conformer	shape	relative energy (kJ/mol)
1	C1-C2-C3-C4 167°; C6-C7-N8-C9 178°; C7-N8-C9-F10 70°	0.00
2	C1-C2-C3-C4 -9°; C6-C7-N8-C9 1°; C7-N8-C9-F10 70°	0.53
3	C1-C2-C3-C4 -16°; C6-C7-N8-C9 -179°; C7-N8-C9-F10 69°	0.60
4	C1-C2-C3-C4 -167°; C6-C7-N8-C9 2°; C7-N8-C9-F10 70°	0.66